One bond to hydrogen stretched or pressed, calculated positions (Å) and forces (kJ/mol/Å, ±0.9). Atoms in the order of the SMILES, hydrogens last

molecule                    bond     relaxed length (Å)  length (Å)  force on H, away from its neighbour (kJ/mol/Å)  energy above the relaxed shape (kJ/mol)
CC(=O)C1CCCC1               C5–H13   1.087               1.305       -386.6                                          51.6
N#CC[C@](O)(C#N)CC=O        C8–H15   1.094               1.312       -373.6                                          49.8
O=P(O)(O)OCCCCCc1ccccc1     C10–H27  1.092               0.961       607.0                                           34.9
FC(F)c1ccc(OC(F)(F)F)[nH]1  C5–H15   1.076               0.947       662.1                                           37.6

# CC(=O)C1CCCC1

atom  x (Å)   y (Å)   z (Å)   Fx (kJ/mol/Å)  Fy (kJ/mol/Å)  Fz (kJ/mol/Å)
C1    -1.256  -2.319  -0.737  0.1            0.0            -1.2
C2    -1.317  -0.924  -0.168  -3.5           0.1            4.1
O3    -2.176  -0.596  0.620   0.4            -7.7           -0.6
C4    -0.222  0.023   -0.619  -16.0          5.5            3.5
C5    -0.480  1.483   -0.217  -317.8         54.6           61.4
C6    0.406   1.714   1.005   -17.3          3.2            7.9
C7    1.665   0.925   0.661   -2.1           1.4            -3.6
C8    1.113   -0.379  0.081   -0.2           -0.7           0.6
H9    -0.250  -2.728  -0.646  0.0            -0.2           -0.1
H10   -1.972  -2.960  -0.233  0.0            -0.6           0.2
H11   -1.491  -2.278  -1.802  0.0            0.0            0.3
H12   -0.118  -0.083  -1.700  -1.0           1.7            -0.7
H13   -1.745  1.696   0.022   374.6          -61.5          -73.2
H14   -0.165  2.144   -1.027  -17.2          2.6            3.2
H15   0.595   2.768   1.204   -0.7           -0.2           -1.2
H16   -0.071  1.283   1.888   2.6            0.8            -0.6
H17   2.236   1.462   -0.100  0.1            -0.9           0.5
H18   2.321   0.755   1.513   0.1            0.9            0.5
H19   1.805   -0.870  -0.601  -1.2           0.3            0.1
H20   0.911   -1.079  0.896   -0.7           1.1            -0.8

# N#CC[C@](O)(C#N)CC=O

atom  x (Å)   y (Å)   z (Å)   Fx (kJ/mol/Å)  Fy (kJ/mol/Å)  Fz (kJ/mol/Å)
N1    0.013   -3.293  -0.316  1.3            1.3            -1.1
C2    0.565   -2.287  -0.450  1.4            -1.1           -0.8
C3    1.254   -1.002  -0.561  1.5            -2.2           0.0
C4    0.273   0.169   -0.411  -15.5          -19.3          -0.5
O5    -0.567  0.122   -1.532  3.4            1.5            -1.6
C6    1.082   1.415   -0.402  -6.4           -7.7           3.9
N7    1.733   2.369   -0.369  4.5            6.4            0.1
C8    -0.514  0.077   0.899   -149.5         -274.4         12.4
C9    -1.566  1.144   1.038   -6.1           -25.4          5.1
O10   -1.919  1.860   0.130   0.9            3.8            -6.1
H11   1.727   -0.926  -1.538  0.1            0.2            -0.2
H12   2.028   -0.946  0.203   -0.6           -0.3           -0.1
H13   -1.213  0.834   -1.425  -1.0           0.2            0.7
H14   0.155   0.125   1.761   -7.3           -15.6          1.5
H15   -1.122  -1.085  0.949   170.6          332.1          -13.4
H16   -2.031  1.232   2.032   2.8            0.3            0.1

# O=P(O)(O)OCCCCCc1ccccc1

atom  x (Å)   y (Å)   z (Å)   Fx (kJ/mol/Å)  Fy (kJ/mol/Å)  Fz (kJ/mol/Å)
O1    -1.082  -2.345  0.612   -1.2           0.7            -2.5
P2    -1.383  -2.012  -0.772  1.2            -2.3           2.1
O3    -2.315  -0.775  -1.047  0.3            1.6            0.4
O4    -2.157  -3.169  -1.517  -0.4           0.2            0.2
O5    -0.125  -1.683  -1.666  0.7            1.0            -0.3
C6    1.161   -2.259  -1.356  -0.3           0.1            -0.1
C7    2.220   -1.187  -1.514  -0.1           -0.9           0.4
C8    1.939   0.067   -0.692  -0.5           -0.4           -0.2
C9    1.870   -0.176  0.809   -4.6           -10.3          3.8
C10   1.466   1.082   1.584   -361.8         -427.6         131.4
C11   0.052   1.503   1.286   -9.5           -11.2          5.8
C12   -1.020  0.770   1.802   -1.2           1.7            -1.5
C13   -2.333  1.129   1.515   3.6            -1.6           1.0
C14   -2.595  2.222   0.691   -2.4           1.3            -1.0
C15   -1.536  2.955   0.166   2.8            -1.2           1.6
C16   -0.225  2.597   0.468   1.5            1.8            -0.6
H17   -2.158  -0.039  -0.437  -0.7           -1.2           -0.4
H18   -2.416  -2.938  -2.412  0.8            0.0            0.3
H19   1.333   -3.082  -2.048  -0.2           0.4            0.4
H20   1.132   -2.652  -0.341  0.3            0.0            0.7
H21   3.177   -1.628  -1.223  0.2            -0.1           -0.2
H22   2.297   -0.920  -2.568  0.1            0.4            -1.1
H23   2.717   0.805   -0.901  0.9            1.2            -0.6
H24   0.999   0.502   -1.036  -0.7           0.5            -0.1
H25   2.845   -0.521  1.168   -1.2           0.0            -0.5
H26   1.149   -0.965  1.035   1.6            -1.3           -1.6
H27   2.066   1.801   1.370   379.2          453.6          -137.6
H28   1.563   0.890   2.654   -6.2           -7.9           1.8
H29   -0.827  -0.099  2.417   -0.5           0.4            -0.5
H30   -3.148  0.551   1.928   -1.2           0.1            0.2
H31   -3.615  2.500   0.464   -0.2           0.0            0.1
H32   -1.730  3.805   -0.473  0.0            0.5            -0.7
H33   0.595   3.173   0.059   -0.2           0.5            -0.7

# FC(F)c1ccc(OC(F)(F)F)[nH]1

atom  x (Å)   y (Å)   z (Å)   Fx (kJ/mol/Å)  Fy (kJ/mol/Å)  Fz (kJ/mol/Å)
F1    1.029   -2.558  -1.807  0.1            1.5            0.2
C2    1.464   -1.278  -1.998  -0.7           -2.5           -2.5
F3    2.775   -1.279  -1.625  1.4            1.2            0.4
C4    0.687   -0.322  -1.187  -1.7           0.9            10.1
C5    -0.164  0.680   -1.580  138.3          -156.5         611.2
C6    -0.672  1.301   -0.406  4.8            -4.5           2.6
C7    -0.102  0.634   0.643   -2.3           2.8            1.6
O8    -0.180  0.846   1.998   0.1            -0.1           2.3
C9    -1.326  0.424   2.592   -2.0           2.8            -0.3
F10   -1.546  -0.871  2.386   0.2            -0.7           -0.7
F11   -1.199  0.637   3.885   0.2            -0.2           -0.5
F12   -2.391  1.086   2.152   1.6            -1.7           0.7
N13   0.717   -0.347  0.183   4.0            -5.0           0.3
H14   1.404   -1.052  -3.061  0.0            -0.6           1.3
H15   -0.367  0.909   -2.476  -143.6         162.0          -625.7
H16   -1.359  2.123   -0.336  0.8            -0.5           -0.1
H17   1.262   -0.965  0.757   -1.3           1.3            -1.0